**Geometry, calculated (isolated molecules, Å, at the energy minimum)**

22
C7H12BrNO
H 0.010 -1.899 -3.254
O 0.035 -1.838 -0.818
H -2.473 1.433 2.268
C 0.667 -1.050 -3.347
C -0.647 0.868 0.003
H -1.429 0.642 3.455
C 0.629 -0.085 1.460
Br 0.235 2.703 2.033
H 1.852 0.402 -2.376
H 1.532 0.996 -0.205
H 0.529 -2.631 -0.593
H -1.397 0.119 -0.253
H 0.209 -1.082 1.590
H -0.828 1.787 -0.546
N 1.057 -0.854 -0.939
H 1.492 0.051 2.105
C -1.707 0.671 2.403
C 1.196 -0.453 -2.280
H 0.904 -0.676 -4.330
H -2.125 -0.297 2.123
C -0.509 0.952 1.536
C 0.767 0.241 -0.034
SMILES: C=CN(O)[C@H]1C[C@](C)(Br)C1

41
C11H21N3O3S2Si
C -1.533 -0.398 -1.497
H 4.299 2.514 -1.510
H 1.322 0.401 4.130
N -2.387 -1.213 -0.648
H -0.007 2.529 0.915
O -3.089 -0.350 0.254
H 2.691 -3.121 0.386
H 0.306 1.379 3.018
Si -0.217 0.521 -0.520
C 0.312 0.627 3.801
C -3.300 -2.397 -2.581
H -1.434 2.610 -0.120
H 1.665 -3.044 2.721
H -1.476 1.606 1.316
C -3.330 -2.016 -1.301
O -0.283 -1.868 4.187
C 3.474 2.008 -2.010
H -0.987 -1.076 -2.158
C -0.835 1.947 0.505
H -2.120 0.276 -2.133
C 1.442 -2.372 1.912
H -4.044 -3.091 -2.938
H 1.442 0.249 -2.277
H -0.232 3.064 -2.192
S -0.426 -0.853 3.187
H -2.550 -2.057 -3.279
H 3.176 2.607 -2.868
N 2.011 -2.453 0.701
H 1.988 2.761 -0.643
H 2.624 1.179 -0.221
C 0.661 -0.794 0.515
C 2.303 1.801 -1.061
C 1.097 1.128 -1.722
H -2.711 -0.567 1.118
S 0.325 2.164 -3.013
N 1.564 -1.517 -0.158
H -0.306 0.943 4.639
H 3.839 1.048 -2.376
H -4.101 -2.364 -0.629
O -1.737 -0.501 2.711
C 0.563 -1.312 1.839
SMILES: C=CN(O)C[Si@@](C)(c1n[nH]cc1S(C)(=O)=O)[C@@H](S)CC

41
C11H21N3O3S2Si
H -0.048 -2.319 -3.257
H 4.697 1.684 2.353
C 3.146 1.547 0.967
H 3.431 2.443 0.435
H -3.100 2.916 -2.145
H -0.145 -0.198 -1.999
H -0.044 -3.245 -1.775
C 1.680 -0.379 0.835
C -0.227 -2.689 1.102
H -1.193 -3.121 0.837
Si -0.026 -1.005 0.337
S -1.655 2.528 -0.389
C -1.751 1.465 0.981
C 0.291 -2.305 -2.217
H -2.270 -1.580 -2.944
H 1.174 1.615 -1.135
H 2.210 -2.410 -1.197
H 2.485 -1.055 0.518
H 1.645 -0.415 1.928
C -2.415 1.827 2.134
O 1.982 1.110 -0.958
H 2.244 -2.958 -2.866
O -1.667 3.873 0.102
N -1.575 -0.229 2.444
C 3.848 1.110 2.017
H 2.157 -1.230 -2.496
H -0.171 -2.624 2.187
H -2.638 0.703 3.905
H 0.555 -3.365 0.752
C 1.813 -2.218 -2.193
H 3.595 0.215 2.564
H -2.928 2.735 2.397
S -2.220 -1.338 -1.626
N -2.288 0.786 2.968
C -3.152 2.262 -1.277
H -3.986 2.540 -0.639
H -3.199 1.218 -1.573
O -0.582 2.084 -1.241
N 1.963 0.994 0.466
C -1.230 0.158 1.211
C -0.407 -1.136 -1.513
SMILES: C=CN(O)C[Si@@](C)(c1n[nH]cc1S(C)(=O)=O)[C@H](S)CC